**Calculated conformers (isolated molecules, atoms numbered as in the SMILES, hydrogens last, ±0.4 kJ/mol)**

**COc1cccc(C[C@@H](Cl)Nc2ncno2)c1**

{"conformer": "1", "shape": "C1-O2-C3-C4 0°; C6-C7-C8-C9 89°; C7-C8-C9-Cl10 -70°; C8-C9-N11-C12 166°; C9-N11-C12-N13 161°", "relative_energy_kj_per_mol": 0.0}
{"conformer": "2", "shape": "C1-O2-C3-C4 -1°; C6-C7-C8-C9 108°; C7-C8-C9-Cl10 174°; C8-C9-N11-C12 159°; C9-N11-C12-N13 -16°", "relative_energy_kj_per_mol": 2.3}
{"conformer": "3", "shape": "C1-O2-C3-C4 -178°; C6-C7-C8-C9 148°; C7-C8-C9-Cl10 179°; C8-C9-N11-C12 143°; C9-N11-C12-N13 -16°", "relative_energy_kj_per_mol": 3.7}
{"conformer": "4", "shape": "C1-O2-C3-C4 -180°; C6-C7-C8-C9 -88°; C7-C8-C9-Cl10 -69°; C8-C9-N11-C12 83°; C9-N11-C12-N13 15°", "relative_energy_kj_per_mol": 5.9}
{"conformer": "5", "shape": "C1-O2-C3-C4 -1°; C6-C7-C8-C9 90°; C7-C8-C9-Cl10 -69°; C8-C9-N11-C12 84°; C9-N11-C12-N13 14°", "relative_energy_kj_per_mol": 7.3}

**CS[C@@H]1CSCC[C@H]1NCc1cn(B(O)O)c(O)n1**

{"conformer": "1", "shape": "C1-S2-C3-C4 -144°; C7-C8-N9-C10 -117°; C8-N9-C10-C11 71°; N9-C10-C11-C12 108°; C12-N13-B14-O15 180°; S2 on C3 equatorial; N9 on C8 equatorial", "relative_energy_kj_per_mol": 0.0}
{"conformer": "2", "shape": "C1-S2-C3-C4 -152°; C7-C8-N9-C10 -83°; C8-N9-C10-C11 -79°; N9-C10-C11-C12 -14°; C12-N13-B14-O15 1°; S2 on C3 axial; N9 on C8 axial", "relative_energy_kj_per_mol": 2.6}
{"conformer": "3", "shape": "C1-S2-C3-C4 -59°; C7-C8-N9-C10 -149°; C8-N9-C10-C11 79°; N9-C10-C11-C12 112°; C12-N13-B14-O15 180°; S2 on C3 axial; N9 on C8 axial", "relative_energy_kj_per_mol": 7.4}
{"conformer": "4", "shape": "C1-S2-C3-C4 -151°; C7-C8-N9-C10 -68°; C8-N9-C10-C11 -174°; N9-C10-C11-C12 110°; C12-N13-B14-O15 -179°; S2 on C3 axial; N9 on C8 axial; hydrogen bond O18-H···O15 1.87 Å", "relative_energy_kj_per_mol": 28.3}
{"conformer": "5", "shape": "C1-S2-C3-C4 -159°; C7-C8-N9-C10 -151°; C8-N9-C10-C11 63°; N9-C10-C11-C12 -131°; C12-N13-B14-O15 179°", "relative_energy_kj_per_mol": 34.8}